# Molecules in contact (calculated, isolated molecules, best geometry found, against the relaxed molecules far apart, ±0.4 kJ/mol)

pair                                 energy gained on contact (kJ/mol)  closest contact
F with BrBr                          8.6                                H···Br 2.52 Å
CS with CC(C)(C)C                    9.0                                H···H 2.41 Å
N#CCCCF with C=C                     11.7                               H···H 2.84 Å
CC(=O)Cl with Clc1ccccc1             19.3                               H···C 2.82 Å
C#CC1CCC1 with O=c1cc[nH]c(=O)[nH]1  30.3                               C···H 2.30 Å
CN(C=O)CN with CO                    32.5                               O···H 1.86 Å